Isomers, calculated (gas phase, 298.15 K):

C11H13FN4O4 (±0.9 kcal/mol):

isomer: enthalpy above the lowest of these (kcal/mol)
O=C(O)c1ccnc(CO[C@@]2(F)CNC[C@@H]2/C=N\O)n1: 23.7
COC(=O)N(C(C)=O)c1nnc(F)c(C(C)=O)c1CN: 0.0

C6H10O3 (±0.19 kcal/mol):

CC[C@@H]1O[C@@H]1OC(C)=O: 0.4
CC[C@@H]1O[C@H]1OC(C)=O: 0.0

C13H8ClF2N5O (±0.3 kcal/mol):

C#Cc1cc(Cl)c(C(=O)Nc2nnn[nH]2)c(/C=C\C(F)F)c1: 1.7
C#Cc1cc(Cl)c(C(=O)Nc2nnn[nH]2)c(/C=C/C(F)F)c1: 0.0